Computed reaction thermochemistry (gas phase, 298.15 K, ±3 kJ/mol):

reaction,heat of reaction (kJ/mol),Gibbs energy of reaction (kJ/mol)
C#CCC#CCC(N)=O + C ⇌ C#CCC + C#CCC(N)=O,16,9
C#CCC#CCC(N)=O + C ⇌ C#CCC#CC + CC(N)=O,13,-3